Relaxed molecules, computed positions (Å). Atoms in the order of the SMILES, hydrogens last

N[C@H](C(=O)NC[N+](=O)[O-])C(F)F

atom x y z
N1 -1.611 1.204 0.078
C2 -0.178 1.437 0.166
C3 0.637 0.160 -0.020
O4 1.840 0.200 -0.178
N5 -0.086 -0.988 0.038
C6 0.506 -2.214 -0.303
N7 0.491 -2.465 -1.811
O8 -0.021 -1.634 -2.537
O9 1.002 -3.513 -2.161
C10 0.198 2.023 1.512
F11 -0.430 3.217 1.676
F12 -0.231 1.215 2.514
H13 -1.935 1.371 -0.864
H14 -2.114 1.840 0.683
H15 0.205 2.137 -0.581
H16 -1.087 -0.872 0.088
H17 1.558 -2.225 -0.037
H18 -0.015 -3.063 0.124
H19 1.271 2.169 1.613

Double bonds: C3=O4, N7=O8

Angles: N1–C2–C3 113°, N1–C2–C10 111°, C3–C2–C10 107°, C2–C3–O4 121°, C2–C3–N5 115°, O4–C3–N5 124°, C3–N5–C6 120°, N5–C6–N7 112°, C6–N7–O8 119°, C6–N7–O9 115°, O8–N7–O9 126°, C2–C10–F11 109°, C2–C10–F12 110°, F11–C10–F12 107°

C2 [C@H]: H15, C3, C10 anticlockwise seen from N1

O=C(CF)c1ccc(F)cc1

atom x y z
O1 -2.239 1.579 -0.030
C2 -1.182 1.242 -0.526
C3 -0.693 2.018 -1.739
F4 -0.082 1.206 -2.676
C5 -0.355 0.156 0.055
C6 0.975 -0.059 -0.312
C7 1.721 -1.055 0.304
C8 1.112 -1.831 1.272
F9 1.825 -2.798 1.863
C10 -0.207 -1.649 1.657
C11 -0.935 -0.644 1.044
H12 0.026 2.774 -1.419
H13 -1.553 2.498 -2.197
H14 1.435 0.544 -1.080
H15 2.752 -1.237 0.042
H16 -0.635 -2.283 2.419
H17 -1.963 -0.459 1.322

Double bond: O1=C2
Aromatic bonds: C5:C6, C5:C11, C6:C7, C7:C8, C8:C10, C10:C11

Angles: O1–C2–C3 118°, O1–C2–C5 122°, C3–C2–C5 120°, C2–C3–F4 113°, C2–C5–C6 123°, C2–C5–C11 118°, C6–C5–C11 120°, C5–C6–C7 120°, C6–C7–C8 118°, C7–C8–F9 119°, C7–C8–C10 123°, F9–C8–C10 119°, C8–C10–C11 118°, C5–C11–C10 121°